Computed bonds broken and formed (isolated molecules, 298.15 K, bond dissociation enthalpies in kcal/mol, machine-learned potential, ±0.5 kcal/mol):

COC(=S)CC(=O)O + CCl (chloromethane) -> C (methane) + O=C(O)CC(=S)OCCl; broken H-C in COC(=S)CC(=O)O 99.7, C-Cl in CCl (chloromethane) 83.6; formed H-C in C (methane) 104.7, C-Cl in O=C(O)CC(=S)OCCl 81.7; ΔH 183.3 - 186.4 = -3.1 kcal/mol